One bond to hydrogen stretched or pressed, computed positions (Å) and forces (eV/Å, ±0.009). Atoms in the order of the SMILES, hydrogens last

molecule                            bond     relaxed length (Å)  length (Å)  force on H, away from its neighbour (eV/Å)  energy above the relaxed shape (eV)
C#C/C(Cc1ccc([N+](=O)[O-])cc1)=N\O  C12–H21  1.079               0.992       4.002                                       0.159

# C#C/C(Cc1ccc([N+](=O)[O-])cc1)=N\O

atom x y z Fx Fy Fz
C1 2.427 1.965 -1.489 -0.033 0.003 0.021
C2 1.349 2.187 -0.994 0.016 -0.007 -0.013
C3 0.038 2.371 -0.458 -0.011 0.007 0.004
C4 -1.045 1.402 -0.849 0.005 0.005 -0.008
C5 -0.753 0.017 -0.328 -0.023 0.030 0.018
C6 -0.363 -1.006 -1.187 0.008 -0.005 0.017
C7 -0.072 -2.273 -0.696 0.003 -0.022 0.004
C8 -0.179 -2.493 0.666 0.003 0.070 -0.087
N9 0.129 -3.827 1.195 -0.007 0.000 -0.030
O10 0.021 -3.997 2.400 -0.011 0.031 0.035
O11 0.475 -4.686 0.398 0.005 -0.009 -0.010
C12 -0.564 -1.495 1.550 0.271 0.688 -3.776
C13 -0.848 -0.238 1.041 0.009 0.010 -0.060
N14 -0.282 3.304 0.366 -0.007 -0.022 -0.012
O15 0.800 4.118 0.669 0.019 -0.004 -0.009
H16 3.386 1.786 -1.907 0.016 0.004 -0.007
H17 -1.983 1.775 -0.441 0.002 0.000 0.005
H18 -1.127 1.379 -1.936 0.003 -0.002 -0.004
H19 -0.281 -0.813 -2.248 -0.001 -0.001 -0.004
H20 0.233 -3.078 -1.345 0.003 -0.008 -0.010
H21 -0.627 -1.696 2.519 -0.266 -0.777 3.917
H22 -1.142 0.559 1.712 0.002 -0.008 -0.002
H23 0.414 4.757 1.273 -0.005 0.017 0.015